# Electron affinities of radicals (calculated, isolated molecules, 298.15 K, from a machine-learned potential, ±0.5 kcal/mol)

radical	anion	electron affinity (kcal/mol)
[O]c1cccnc1Cl	[O-]c1cccnc1Cl	65.7
[O]c1ncccc1Cc1ccccc1	[O-]c1ncccc1Cc1ccccc1	65.1
[O]c1ncccc1S	[O-]c1ncccc1S	65.4
Oc1ncccc1[S]	Oc1ncccc1[S-]	65.9
[S]c1ccccn1	[S-]c1ccccn1	59.9
[S]c1cccnc1	[S-]c1cccnc1	60.1
[S]c1cccnc1-c1ccccc1	[S-]c1cccnc1-c1ccccc1	62.3
[S]c1cccnc1CCl	[S-]c1cccnc1CCl	65.6
[S]c1ncccc1C1CC1	[S-]c1ncccc1C1CC1	60.8